Conformers of c1ccc(OCc2cncc3nnccc23)cc1 (computed, gas phase, atoms numbered as in the SMILES, hydrogens last, machine-learned potential, ±0.1 kcal/mol)

conformer,shape,relative energy (kcal/mol)
1,C3-C4-O5-C6 -178°; C4-O5-C6-C7 177°; O5-C6-C7-C8 118°,0.00
2,C3-C4-O5-C6 -173°; C4-O5-C6-C7 69°; O5-C6-C7-C8 -133°,0.24
3,C3-C4-O5-C6 5°; C4-O5-C6-C7 72°; O5-C6-C7-C8 -130°,0.26
4,C3-C4-O5-C6 -1°; C4-O5-C6-C7 -180°; O5-C6-C7-C8 0°,1.43